**Conformers of CN(C)c1ccc(O)nc1[C@@H](O)OC(=O)N[C@@H]1CCNCO1 (computed, gas phase, atoms numbered as in the SMILES, hydrogens last, ±0.1 kcal/mol)**

conformer: shape | energy above the lowest (kcal/mol)
1: C1-N2-C4-C5 41°; C6-C7-O8-H31 -180°; N9-C10-C11-O12 -22°; C10-C11-O12-H33 28°; C10-C11-O13-C14 143°; N16 on C17 axial; hydrogen bond O12-H···N9 2.07 Å | 0.00
2: C1-N2-C4-C5 57°; C6-C7-O8-H31 -180°; N9-C10-C11-O12 167°; C10-C11-O12-H33 25°; C10-C11-O13-C14 -64° | 0.14
3: C1-N2-C4-C5 86°; C6-C7-O8-H31 180°; N9-C10-C11-O12 143°; C10-C11-O12-H33 40°; C10-C11-O13-C14 150° | 0.26
4: C1-N2-C4-C5 -40°; C6-C7-O8-H31 179°; N9-C10-C11-O12 143°; C10-C11-O12-H33 39°; C10-C11-O13-C14 147° | 0.69
5: C1-N2-C4-C5 -60°; C6-C7-O8-H31 179°; N9-C10-C11-O12 -58°; C10-C11-O12-H33 46°; C10-C11-O13-C14 71°; N16 on C17 axial | 2.11